# Enthalpies of homolysis (computed, isolated molecules, 298.15 K, from a machine-learned potential, ±0.4 kcal/mol)

## NCCC=CC(F)F

| bond | radicals formed | enthalpy of homolysis (kcal/mol) |
| --- | --- | --- |
| C-C | [CH2]N + [CH2]C=CC(F)F | 68.8 |
| C-N | [NH2] (amino radical) + [CH2]CC=CC(F)F | 86.4 |
| C-H | NC[CH]C=CC(F)F + [H] (hydrogen atom) | 86.7 |
| C-H | N[CH]CC=CC(F)F + [H] (hydrogen atom) | 91.5 |
| C-H | NCCC=C[C](F)F + [H] (hydrogen atom) | 92.1 |
| N-H | [NH]CCC=CC(F)F + [H] (hydrogen atom) | 99.8 |
| C-C | [CH2]CN + [CH]=CC(F)F | 103.0 |
| C-C | [CH]=CCCN + F[CH]F | 105.7 |
| C-F | NCCC=C[CH]F + [F] (fluorine atom) | 106.0 |
| C-H | NCC[C]=CC(F)F + [H] (hydrogen atom) | 108.4 |
| C-H | NCCC=[C]C(F)F + [H] (hydrogen atom) | 112.7 |

## NCCC=CF

| bond | radicals formed | enthalpy of homolysis (kcal/mol) |
| --- | --- | --- |
| C-C | [CH2]N + [CH2]C=CF | 68.2 |
| C-N | [NH2] (amino radical) + [CH2]CC=CF | 86.5 |
| C-H | NC[CH]C=CF + [H] (hydrogen atom) | 87.4 |
| C-H | N[CH]CC=CF + [H] (hydrogen atom) | 92.8 |
| N-H | [NH]CCC=CF + [H] (hydrogen atom) | 99.8 |
| C-C | [CH2]CN + [CH]=CF | 105.3 |
| C-H | NCC[C]=CF + [H] (hydrogen atom) | 111.3 |
| C-H | NCCC=[C]F + [H] (hydrogen atom) | 113.0 |
| C-F | [CH]=CCCN + [F] (fluorine atom) | 124.2 |